# Geometry (computed, gas phase, Å, at the energy minimum)

24
C9H14O
H 0.5477 -2.4084 0.1515
H 3.6515 0.2305 -3.6113
H -1.5399 2.7165 2.1513
H 0.0786 2.0792 1.8314
C 2.3724 -1.5639 -0.6011
H -0.8296 -0.9841 1.2874
H -3.3926 0.2592 0.0382
C -2.9890 0.7553 0.9197
H -3.5546 1.6721 1.0882
C 2.9041 -0.8589 -1.7674
H 1.0000 0.2585 -2.0199
C 0.8442 -1.7370 -0.6521
H -1.3704 1.6886 -0.1299
C -0.7283 -0.2076 0.5376
O 0.2227 0.4716 -1.4935
C -1.5019 1.0579 0.7498
H 2.6476 -1.0240 0.3054
H 2.8410 -2.5471 -0.5501
C -0.9667 1.8065 1.9698
C 0.0817 -0.4570 -0.4950
H -3.1495 0.1008 1.7788
C 3.2914 -0.2782 -2.7514
H -1.0376 1.1815 2.8621
H 0.5774 -2.2120 -1.5994

Structure: C#CCC/C(O)=C/C(C)C

24
C9H14O
O 1.9354 1.8532 -0.8172
H -1.6749 0.4013 1.5890
C 1.5645 -0.6879 1.9801
H 2.6378 -0.4893 -1.2473
C 1.0752 0.7898 -0.6662
H -1.3922 -0.7505 -2.5533
H -0.6553 1.9267 -0.8332
H 1.4183 2.6613 -0.8588
C 1.8586 -0.4682 -0.4840
C -0.2527 0.9273 -0.6742
H -2.7556 1.1558 0.4124
H 3.1241 0.3606 1.0540
H -2.5552 0.4905 -2.0888
C -2.0535 -0.4193 -1.7537
C -2.2232 0.2360 0.6631
C 2.5322 -0.5408 0.8947
H -0.7639 -1.0717 -0.1717
H -2.9658 -0.5444 0.8317
H 0.0416 -0.9433 3.6398
H 1.2235 -1.3380 -0.6294
H 3.2191 -1.3873 0.9171
C 0.7503 -0.8253 2.8584
C -1.2727 -0.1534 -0.4675
H -2.8156 -1.1831 -1.5950

Structure: C#CCC/C(O)=C\C(C)C

18
C7H8F2O
H 0.6456 -2.3203 -0.7060
C -0.1892 1.4040 -0.7629
O 1.0674 -0.0483 -2.1445
H -0.5714 1.9364 -1.6257
F -0.2374 3.1292 0.8217
C -0.7476 -1.7283 0.7451
H 0.6036 0.4471 -2.8248
F -2.0574 1.9791 0.4978
H 1.2076 -2.4456 0.9524
H -0.4472 1.2305 1.3830
C 0.6287 -1.8278 0.2661
H -2.8761 -1.4661 1.4792
C 1.2914 -0.4456 0.1518
C 0.6642 0.3877 -0.9179
H 2.3407 -0.5800 -0.1106
C -0.6983 1.8718 0.5435
H 1.2526 0.0611 1.1119
C -1.8771 -1.5850 1.1401

Structure: C#CCC/C(O)=C\C(F)F

19
C8H9NO
C 3.0260 -0.8428 1.6661
H 1.1578 1.9049 0.4614
C -3.2073 -1.2411 -1.1019
H 2.8720 0.8487 -1.0407
H -1.5441 0.9620 -1.4495
C 2.0835 0.2575 -0.5752
H -3.5132 0.3458 0.2014
C -1.4875 0.4099 -0.5236
H 3.4026 -1.2784 2.5585
C 2.6219 -0.3599 0.6371
O -0.2634 -0.2331 1.3568
N -3.5935 -1.9399 -1.9381
H -2.4682 -0.9238 0.8239
C 0.8754 1.1672 -0.2929
C -0.3427 0.4251 0.1643
H 1.7990 -0.5214 -1.2832
H 0.6246 1.7031 -1.2060
C -2.7048 -0.3383 -0.0621
H 0.6619 -0.3455 1.6035

Structure: C#CCC/C(O)=C/CC#N